Reaction enthalpies from bond strengths, calculated (gas phase, 298.15 K, bond dissociation enthalpies in kcal/mol, machine-learned potential, ±0.6 kcal/mol):

COC(=O)c1cccc(C(=O)CC=O)c1 + CCl (chloromethane) → CC=O (acetaldehyde) + COC(=O)c1cccc(C(=O)CCl)c1; broken C-C in COC(=O)c1cccc(C(=O)CC=O)c1 75.9, C-Cl in CCl (chloromethane) 83.6; formed C-C in CC=O (acetaldehyde) 84.4, C-Cl in COC(=O)c1cccc(C(=O)CCl)c1 75.1; ΔH 159.5 - 159.5 = 0.0 kcal/mol